## Conformers (calculated, isolated molecules, atoms numbered as in the SMILES, hydrogens last, ±0.004 eV)

### CP(C)CC(C)(C)[C@H]1[C@@](C)(O)O[C@@]1(F)C(=O)O

conformer	shape	energy above the lowest (eV)
1	C1-P2-C4-C5 -96°; P2-C4-C5-C6 51°; C4-C5-C8-C9 66°; C8-C9-O11-H36 -79°; O12-C13-C15-O16 -161°; hydrogen bond O17-H···O11 2.28 Å; hydrogen bond O17-H···O12 2.07 Å	0.000
2	C1-P2-C4-C5 96°; P2-C4-C5-C6 -56°; C4-C5-C8-C9 60°; C8-C9-O11-H36 62°; O12-C13-C15-O16 33°; hydrogen bond O11-H···O16 2.05 Å	0.021
3	C1-P2-C4-C5 94°; P2-C4-C5-C6 -46°; C4-C5-C8-C9 -54°; C8-C9-O11-H36 -59°; O12-C13-C15-O16 -153°; hydrogen bond O17-H···O11 1.86 Å; hydrogen bond O17-H···O12 2.23 Å	0.062
4	C1-P2-C4-C5 -95°; P2-C4-C5-C6 55°; C4-C5-C8-C9 60°; C8-C9-O11-H36 -174°; O12-C13-C15-O16 -169°; hydrogen bond O17-H···O12 1.97 Å	0.096
5	C1-P2-C4-C5 -166°; P2-C4-C5-C6 -58°; C4-C5-C8-C9 -71°; C8-C9-O11-H36 49°; O12-C13-C15-O16 -172°	0.130

### CP(C)CC(C)(C)[C@@H]1[C@](C)(O)O[C@@]1(F)C(=O)O

conformer	shape	energy above the lowest (eV)
1	C1-P2-C4-C5 97°; P2-C4-C5-C6 -177°; C4-C5-C8-C9 170°; C8-C9-O11-H36 -178°; O12-C13-C15-O16 -148°	0.000
2	C1-P2-C4-C5 -100°; P2-C4-C5-C6 63°; C4-C5-C8-C9 -169°; C8-C9-O11-H36 -175°; O12-C13-C15-O16 74°	0.005
3	C1-P2-C4-C5 -161°; P2-C4-C5-C6 -54°; C4-C5-C8-C9 -75°; C8-C9-O11-H36 80°; O12-C13-C15-O16 89°	0.044
4	C1-P2-C4-C5 -164°; P2-C4-C5-C6 -172°; C4-C5-C8-C9 -73°; C8-C9-O11-H36 79°; O12-C13-C15-O16 179°; hydrogen bond O17-H···O12 1.95 Å	0.045
5	C1-P2-C4-C5 -97°; P2-C4-C5-C6 51°; C4-C5-C8-C9 50°; C8-C9-O11-H36 179°; O12-C13-C15-O16 69°	0.063

### C=CCC(=S)CCCl

conformer	shape	energy above the lowest (eV)
1	C1-C2-C3-C4 113°; C2-C3-C4-S5 108°; C3-C4-C6-C7 -111°; C4-C6-C7-Cl8 65°	0.000
2	C1-C2-C3-C4 -120°; C2-C3-C4-S5 -103°; C3-C4-C6-C7 -152°; C4-C6-C7-Cl8 69°	0.005
3	C1-C2-C3-C4 -122°; C2-C3-C4-S5 -117°; C3-C4-C6-C7 47°; C4-C6-C7-Cl8 58°	0.026
4	C1-C2-C3-C4 115°; C2-C3-C4-S5 -114°; C3-C4-C6-C7 113°; C4-C6-C7-Cl8 -65°	0.034
5	C1-C2-C3-C4 112°; C2-C3-C4-S5 -120°; C3-C4-C6-C7 -107°; C4-C6-C7-Cl8 178°	0.045

### CC(C)[C@H]([P@@](C)c1cc(C=O)n([Si](C)(C)C)n1)C(C)(C)CF

conformer	shape	energy above the lowest (eV)
1	C1-C2-C4-P5 35°; C2-C4-P5-C6 56°; C4-P5-C7-C8 145°; C8-C9-C10-O11 179°; C9-N12-Si13-C14 -176°	0.000
2	C1-C2-C4-P5 73°; C2-C4-P5-C6 -32°; C4-P5-C7-C8 -131°; C8-C9-C10-O11 178°; C9-N12-Si13-C14 -60°	0.006
3	C1-C2-C4-P5 49°; C2-C4-P5-C6 149°; C4-P5-C7-C8 -121°; C8-C9-C10-O11 179°; C9-N12-Si13-C14 -63°	0.012
4	C1-C2-C4-P5 -54°; C2-C4-P5-C6 -33°; C4-P5-C7-C8 65°; C8-C9-C10-O11 -180°; C9-N12-Si13-C14 -62°	0.040
5	C1-C2-C4-P5 34°; C2-C4-P5-C6 57°; C4-P5-C7-C8 -54°; C8-C9-C10-O11 -179°; C9-N12-Si13-C14 -64°	0.047

### C=CC/C=C(\C)C(C)C

conformer	shape	energy above the lowest (eV)
1	C1-C2-C3-C4 9°; C2-C3-C4-C5 -102°; C4-C5-C7-C8 122°	0.000
2	C1-C2-C3-C4 117°; C2-C3-C4-C5 112°; C4-C5-C7-C8 -120°	0.009
3	C1-C2-C3-C4 -9°; C2-C3-C4-C5 93°; C4-C5-C7-C8 -20°	0.018
4	C1-C2-C3-C4 122°; C2-C3-C4-C5 -102°; C4-C5-C7-C8 -113°	0.023
5	C1-C2-C3-C4 -117°; C2-C3-C4-C5 -115°; C4-C5-C7-C8 7°	0.024

### CC(=O)Cc1nccc([S@](C)=O)n1

conformer	shape	energy above the lowest (eV)
1	C1-C2-C4-C5 174°; C2-C4-C5-N6 -95°; C8-C9-S10-C11 115°	0.000
2	C1-C2-C4-C5 -180°; C2-C4-C5-N6 -98°; C8-C9-S10-C11 115°	0.000
3	C1-C2-C4-C5 -172°; C2-C4-C5-N6 85°; C8-C9-S10-C11 117°	0.032
4	C1-C2-C4-C5 45°; C2-C4-C5-N6 -97°; C8-C9-S10-C11 120°	0.040